**Computed deprotonation enthalpy by substituent (gas phase, 298.15 K, ±0.6 kcal/mol)**

substituent: molecule; product; deprotonation enthalpy (kcal/mol)
carbamoyl: NCc1cc2cccc(C(N)=O)c2[nH]1; NCc1cc2cccc(C(N)=O)c2[n-]1; 336.0
tert-butyl: CC(C)(C)c1cccc2cc(CN)[nH]c12; CC(C)(C)c1cccc2cc(CN)[n-]c12; 344.3
vinyl: C=Cc1cccc2cc(CN)[nH]c12; C=Cc1cccc2cc(CN)[n-]c12; 344.4
aminomethyl: NCc1cc2cccc(CN)c2[nH]1; NCc1cc2cccc(CN)c2[n-]1; 344.3
cyclopropyl: NCc1cc2cccc(C3CC3)c2[nH]1; NCc1cc2cccc(C3CC3)c2[n-]1; 346.0
carboxy: NCc1cc2cccc(C(=O)O)c2[nH]1; NCc1cc2cccc(C(=O)O)c2[n-]1; 332.1
dimethylamino: CN(C)c1cccc2cc(CN)[nH]c12; CN(C)c1cccc2cc(CN)[n-]c12; 347.1
trifluoromethyl: NCc1cc2cccc(C(F)(F)F)c2[nH]1; NCc1cc2cccc(C(F)(F)F)c2[n-]1; 340.9
methylsulfonyl: CS(=O)(=O)c1cccc2cc(CN)[nH]c12; CS(=O)(=O)c1cccc2cc(CN)[n-]c12; 337.2
phenyl: NCc1cc2cccc(-c3ccccc3)c2[nH]1; NCc1cc2cccc(-c3ccccc3)c2[n-]1; 344.1
acetyl: CC(=O)c1cccc2cc(CN)[nH]c12; CC(=O)c1cccc2cc(CN)[n-]c12; 343.4
nitro: NCc1cc2cccc([N+](=O)[O-])c2[nH]1; NCc1cc2cccc([N+](=O)[O-])c2[n-]1; 341.8
hydroxymethyl: NCc1cc2cccc(CO)c2[nH]1; NCc1cc2cccc(CO)c2[n-]1; 339.9
formyl: NCc1cc2cccc(C=O)c2[nH]1; NCc1cc2cccc(C=O)c2[n-]1; 342.7
mercapto: NCc1cc2cccc(S)c2[nH]1; NCc1cc2cccc(S)c2[n-]1; 340.8
ethyl: CCc1cccc2cc(CN)[nH]c12; CCc1cccc2cc(CN)[n-]c12; 346.2
ethynyl: C#Cc1cccc2cc(CN)[nH]c12; C#Cc1cccc2cc(CN)[n-]c12; 345.0
hydroxy: NCc1cc2cccc(O)c2[nH]1; NCc1cc2cccc(O)c2[n-]1; 341.0
bromo: NCc1cc2cccc(Br)c2[nH]1; NCc1cc2cccc(Br)c2[n-]1; 342.8
isopropyl: CC(C)c1cccc2cc(CN)[nH]c12; CC(C)c1cccc2cc(CN)[n-]c12; 345.0